Computed enthalpies of isomers of C13H16O (gas phase, 298.15 K, ±0.2 kcal/mol)

| isomer | ΔH relative to the lowest isomer listed (kcal/mol) |
| --- | --- |
| C=C(C)CO/C=C\Cc1ccccc1 | 0.0 |
| C=C(C)CO/C=C/Cc1ccccc1 | 0.0 |